Conformers, calculated (gas phase, atoms numbered as in the SMILES, hydrogens last, from a machine-learned potential, ±0.004 eV):

O=C/C=C/C=C\c1ccco1

conformer: shape | energy above the lowest (eV)
1: O1-C2-C3-C4 -180°; C3-C4-C5-C6 -180°; C5-C6-C7-C8 -179° | 0.000
2: O1-C2-C3-C4 179°; C3-C4-C5-C6 173°; C5-C6-C7-C8 -25° | 0.065
3: O1-C2-C3-C4 0°; C3-C4-C5-C6 -180°; C5-C6-C7-C8 180° | 0.091
4: O1-C2-C3-C4 -2°; C3-C4-C5-C6 -172°; C5-C6-C7-C8 21° | 0.132
5: O1-C2-C3-C4 -180°; C3-C4-C5-C6 -37°; C5-C6-C7-C8 178° | 0.228

O=C/C=C\C=C/c1ccco1

1: O1-C2-C3-C4 179°; C3-C4-C5-C6 180°; C5-C6-C7-C8 -180° | 0.000
2: O1-C2-C3-C4 -178°; C3-C4-C5-C6 -168°; C5-C6-C7-C8 24° | 0.047
3: O1-C2-C3-C4 -175°; C3-C4-C5-C6 52°; C5-C6-C7-C8 -177° | 0.157
4: O1-C2-C3-C4 -174°; C3-C4-C5-C6 58°; C5-C6-C7-C8 4° | 0.179